## Bond strengths, computed (isolated molecules, 298.15 K, from a machine-learned potential, ±0.02 eV)

### c1[nH]nc2c1CCS2

bond: radicals formed | bond dissociation enthalpy (eV)
C-H: [CH]1CSc2n[nH]cc21 + hydrogen atom, [H] | 3.777
C-H: [CH]1Cc2c[nH]nc2S1 + hydrogen atom, [H] | 3.949
N-H: C1=C2CCSC2=N[N]1 + hydrogen atom, [H] | 4.216
C-H: [c]1[nH]nc2c1CCS2 + hydrogen atom, [H] | 5.157

### c1cc2c([nH]1)CCN2

N-H: c1cc2c([nH]1)CC[N]2 + hydrogen atom, [H] | 3.399
N-H: C1=CC2=C(CCN2)[N]1 + hydrogen atom, [H] | 3.411
C-H: [CH]1CNc2cc[nH]c21 + hydrogen atom, [H] | 3.519
C-H: [CH]1Cc2[nH]ccc2N1 + hydrogen atom, [H] | 3.932
C-H: [c]1cc2c([nH]1)CCN2 + hydrogen atom, [H] | 5.103
C-H: [c]1c[nH]c2c1NCC2 + hydrogen atom, [H] | 5.170

### c1cc2c([nH]1)CCS2

C-H: [CH]1CSc2cc[nH]c21 + hydrogen atom, [H] | 3.525
N-H: C1=CC2=C(CCS2)[N]1 + hydrogen atom, [H] | 3.602
C-H: [CH]1Cc2[nH]ccc2S1 + hydrogen atom, [H] | 3.900
C-H: [c]1cc2c([nH]1)CCS2 + hydrogen atom, [H] | 5.159
C-H: [c]1c[nH]c2c1SCC2 + hydrogen atom, [H] | 5.189

### c1cc2c(cn1)CC2

C-H: [CH]1Cc2ccncc21 + hydrogen atom, [H] | 4.052
C-H: [CH]1Cc2cnccc21 + hydrogen atom, [H] | 4.060
C-H: [c]1cc2c(cn1)CC2 + hydrogen atom, [H] | 4.608
C-H: [c]1nccc2c1CC2 + hydrogen atom, [H] | 4.632
C-H: [c]1cncc2c1CC2 + hydrogen atom, [H] | 4.889

### c1cc2c(cn1)CCC2

C-H: [CH]1CCc2ccncc21 + hydrogen atom, [H] | 3.801
C-H: [CH]1CCc2cnccc21 + hydrogen atom, [H] | 3.803
C-H: [CH]1Cc2ccncc2C1 + hydrogen atom, [H] | 4.213
C-H: [c]1nccc2c1CCC2 + hydrogen atom, [H] | 4.635
C-H: [c]1cc2c(cn1)CCC2 + hydrogen atom, [H] | 4.647
C-H: [c]1cncc2c1CCC2 + hydrogen atom, [H] | 4.894

### c1cc2c(cn1)CCN2

C-H: [CH]1CNc2ccncc21 + hydrogen atom, [H] | 3.720
N-H: c1cc2c(cn1)CC[N]2 + hydrogen atom, [H] | 3.813
C-H: [CH]1Cc2cnccc2N1 + hydrogen atom, [H] | 3.941
C-H: [c]1cc2c(cn1)CCN2 + hydrogen atom, [H] | 4.632
C-H: [c]1nccc2c1CCN2 + hydrogen atom, [H] | 4.646
C-H: [c]1cncc2c1NCC2 + hydrogen atom, [H] | 4.938

### c1cc2c(cn1)CCO2

C-H: [CH]1COc2ccncc21 + hydrogen atom, [H] | 3.743
C-H: [CH]1Cc2cnccc2O1 + hydrogen atom, [H] | 4.122
C-H: [c]1cc2c(cn1)CCO2 + hydrogen atom, [H] | 4.647
C-H: [c]1nccc2c1CCO2 + hydrogen atom, [H] | 4.652
C-H: [c]1cncc2c1OCC2 + hydrogen atom, [H] | 5.001

### c1cc2c(cn1)CCS2

C-H: [CH]1CSc2ccncc21 + hydrogen atom, [H] | 3.707
C-H: [CH]1Cc2cnccc2S1 + hydrogen atom, [H] | 3.959
C-H: [c]1nccc2c1CCS2 + hydrogen atom, [H] | 4.635
C-H: [c]1cc2c(cn1)CCS2 + hydrogen atom, [H] | 4.654
C-H: [c]1cncc2c1SCC2 + hydrogen atom, [H] | 4.937